Reaction enthalpies from bond strengths (calculated, gas phase, 298.15 K, bond dissociation enthalpies in kJ/mol, ±2 kJ/mol)

Nc1csc(C(=O)O)n1 + S (hydrogen sulfide) → NS + O=C(O)c1nccs1: ΔH 71.6 kJ/mol
  broken: N-C in Nc1csc(C(=O)O)n1 453.1, S-H in S (hydrogen sulfide) 380.5
  formed: N-S in NS 278.6, C-H in O=C(O)c1nccs1 483.4

C#CC1CCC(C)CC1 + BrBr (bromine) → C#CC1CCC(C)C(Br)C1 + Br (hydrogen bromide): ΔH -56.5 kJ/mol
  broken: C-H in C#CC1CCC(C)CC1 415.4, Br-Br in BrBr (bromine) 192.5
  formed: C-Br in C#CC1CCC(C)C(Br)C1 299.7, H-Br in Br (hydrogen bromide) 364.7